Computed electron affinities of radicals (isolated molecules, 298.15 K, ±0.5 kcal/mol):

radical	anion	electron affinity (kcal/mol)
CS(=O)[CH]C1CCC1	CS(=O)[CH-]C1CCC1	36.3
CS(=O)[CH]C(C)(C)C	CS(=O)[CH-]C(C)(C)C	38.0
[CH2]S(=O)CC1CCC1	[CH2-]S(=O)CC1CCC1	40.6
CC(=O)C[CH]S(C)=O	CC(=O)C[CH-]S(C)=O	40.7
CC#C[CH]S(C)=O	CC#C[CH-]S(C)=O	40.7
[CH2]S(=O)CC(C)(C)C	[CH2-]S(=O)CC(C)(C)C	40.9
[CH2]S(=O)CC#CC	[CH2-]S(=O)CC#CC	41.0
CS(=O)[CH]F	CS(=O)[CH-]F	42.1
[CH2]S(=O)CCC(C)=O	[CH2-]S(=O)CCC(C)=O	43.6
[CH2]S(=O)CF	[CH2-]S(=O)CF	48.1
[CH2]S(=O)CBr	[CH2-]S(=O)CBr	49.5
[CH2]S(=O)CC(F)(F)F	[CH2-]S(=O)CC(F)(F)F	49.7
[CH2]S(C)(=O)=O	[CH2-]S(C)(=O)=O	50.2
[CH2]S(=O)CC(F)F	[CH2-]S(=O)CC(F)F	50.5
Cc1ccc([CH]S(C)(=O)=O)cc1	Cc1ccc([CH-]S(C)(=O)=O)cc1	50.9
CS(=O)[CH]Br	CS(=O)[CH-]Br	50.9
[CH2]S(=O)(=O)C[Si](C)(C)C	[CH2-]S(=O)(=O)C[Si](C)(C)C	51.1
[CH2]S(=O)COC(F)(F)F	[CH2-]S(=O)COC(F)(F)F	52.2
[CH2]C(=O)CCS(C)=O	[CH2-]C(=O)CCS(C)=O	53.0
CS(=O)[CH]OC(F)(F)F	CS(=O)[CH-]OC(F)(F)F	53.5
[CH2]S(=O)(=O)Cc1ccc(C)cc1	[CH2-]S(=O)(=O)Cc1ccc(C)cc1	53.6
CC(=O)[CH]CS(C)=O	CC(=O)[CH-]CS(C)=O	54.0
CS(=O)[CH]C(F)F	CS(=O)[CH-]C(F)F	57.2
C[Si](C)(C)[CH]S(C)(=O)=O	C[Si](C)(C)[CH-]S(C)(=O)=O	59.2
CS(=O)[CH]C(F)(F)F	CS(=O)[CH-]C(F)(F)F	60.9